## Bonds broken and formed, computed (isolated molecules, 298.15 K, bond dissociation enthalpies in kcal/mol, machine-learned potential, ±0.5 kcal/mol)

C=C(C)C1CCN1 + ClCl (chlorine) -> ClC1CCN1 + C=C(C)Cl
Broken: C-C in C=C(C)C1CCN1 96.3, Cl-Cl in ClCl (chlorine) 57.8
Formed: C-Cl in ClC1CCN1 85.3, C-Cl in C=C(C)Cl 94.0
ΔH = 154.1 - 179.3 = -25.2 kcal/mol

C=CC1CCN1 + N (ammonia) -> NC1CCN1 + C=C (ethylene)
Broken: C-C in C=CC1CCN1 98.1, N-H in N (ammonia) 107.2
Formed: C-N in NC1CCN1 89.0, C-H in C=C (ethylene) 110.5
ΔH = 205.3 - 199.5 = 5.8 kcal/mol

CS(=O)(=O)C1CCN1 + ClCl (chlorine) -> Cl (hydrogen chloride) + O=S(=O)(CCl)C1CCN1
Broken: H-C in CS(=O)(=O)C1CCN1 104.1, Cl-Cl in ClCl (chlorine) 57.8
Formed: H-Cl in Cl (hydrogen chloride) 103.0, C-Cl in O=S(=O)(CCl)C1CCN1 82.0
ΔH = 161.9 - 185.0 = -23.1 kcal/mol